Computed vibrations (gas phase, harmonic):

C#C[C@@]1(N(C)/C(N)=N/O)O[C@@H]1C(=O)Nc1c[nH]c(C(=O)OC)c1, C13H15N5O5:

Frequencies (harmonic, cm-1): 15, 25, 40, 49, 60, 76, 82, 100, 113, 116, 129, 154, 158, 172, 199, 207, 209, 226, 266, 275, 288, 323, 335, 342, 363, 377, 394, 433, 443, 484, 498, 513, 516, 541, 554, 564, 582, 610, 631, 642, 642, 661, 680, 703, 719, 764, 779, 804, 807, 834, 835, 873, 926, 950, 972, 978, 1003, 1018, 1037, 1071, 1111, 1131, 1139, 1157, 1172, 1187, 1216, 1218, 1233, 1258, 1278, 1305, 1329, 1360, 1361, 1420, 1443, 1452, 1477, 1484, 1491, 1496, 1496, 1510, 1523, 1526, 1610, 1628, 1638, 1734, 1740, 1786, 2180, 3036, 3067, 3124, 3150, 3168, 3178, 3180, 3259, 3309, 3461, 3588, 3625, 3683, 3707, 3868
Zero-point energy: 181.1 kcal/mol
Entropy at 298.15 K (vibrations below 60 cm^-1 counted as 60): 673.3 J/(mol K)
Rotational constants (GHz): 0.476, 0.117, 0.102

C#C[C@@]1(N(C)C)CC[C@@H]2CC[C@@H]([Si](C)(C)C)[C@@H]2[C@H]1N(C)C, C18H34N2Si:

Frequencies (harmonic, cm-1): 29, 46, 60, 75, 81, 105, 127, 134, 145, 146, 148, 161, 165, 180, 187, 199, 206, 213, 216, 228, 233, 250, 259, 290, 306, 311, 325, 333, 355, 370, 382, 389, 410, 432, 470, 510, 526, 542, 574, 623, 632, 636, 643, 650, 664, 674, 694, 699, 719, 750, 760, 775, 806, 848, 855, 857, 860, 888, 910, 922, 947, 955, 989, 996, 1021, 1030, 1047, 1054, 1067, 1076, 1079, 1090, 1106, 1114, 1117, 1122, 1147, 1171, 1180, 1188, 1196, 1218, 1238, 1248, 1251, 1281, 1284, 1286, 1288, 1292, 1300, 1307, 1309, 1327, 1328, 1351, 1352, 1357, 1380, 1393, 1400, 1413, 1442, 1443, 1458, 1458, 1460, 1470, 1470, 1472, 1476, 1477, 1486, 1491, 1494, 1496, 1503, 1504, 1507, 1512, 1515, 1519, 1522, 1528, 2145, 2929, 2937, 2974, 2981, 3020, 3022, 3024, 3026, 3028, 3036, 3038, 3042, 3046, 3050, 3069, 3074, 3076, 3083, 3085, 3087, 3089, 3092, 3100, 3102, 3104, 3104, 3106, 3106, 3108, 3134, 3139, 3143, 3146, 3456
Zero-point energy: 308.3 kcal/mol
Entropy at 298.15 K (vibrations below 60 cm^-1 counted as 60): 687.8 J/(mol K)
Rotational constants (GHz): 0.399, 0.232, 0.222

C#C[C@@]1(N(C)c2ccnnc2)CCSC1, C11H13N3S:

Frequencies (harmonic, cm-1): 45, 82, 94, 109, 116, 136, 161, 195, 239, 291, 333, 343, 398, 398, 420, 443, 491, 517, 550, 584, 601, 654, 668, 672, 706, 718, 769, 771, 828, 859, 879, 917, 941, 969, 988, 1004, 1022, 1048, 1066, 1078, 1098, 1114, 1131, 1152, 1183, 1188, 1195, 1229, 1251, 1284, 1317, 1324, 1350, 1383, 1409, 1463, 1485, 1492, 1500, 1505, 1509, 1535, 1581, 1620, 2162, 3013, 3075, 3079, 3087, 3091, 3134, 3146, 3154, 3160, 3187, 3207, 3215, 3456
Zero-point energy: 140.9 kcal/mol
Entropy at 298.15 K (vibrations below 60 cm^-1 counted as 60): 487.0 J/(mol K)
Rotational constants (GHz): 0.914, 0.407, 0.360

C#C[C@@]1(N(C)c2nnc[nH]2)C[C@@H]1F, C8H9FN4:

Frequencies (harmonic, cm-1): 60, 63, 115, 142, 145, 174, 204, 246, 263, 326, 352, 413, 467, 485, 530, 561, 590, 634, 658, 676, 685, 746, 780, 828, 831, 926, 944, 964, 1022, 1037, 1056, 1069, 1106, 1117, 1142, 1168, 1173, 1202, 1260, 1266, 1330, 1394, 1409, 1456, 1464, 1482, 1491, 1512, 1549, 1608, 2171, 3034, 3117, 3158, 3165, 3204, 3263, 3276, 3461, 3654
Zero-point energy: 105.2 kcal/mol
Entropy at 298.15 K (vibrations below 60 cm^-1 counted as 60): 450.0 J/(mol K)
Rotational constants (GHz): 1.196, 0.693, 0.593

C#C[C@@]1(N(C)c2nnc[nH]2)C[C@H]1F, C8H9FN4:

Frequencies (harmonic, cm-1): 52, 65, 91, 116, 143, 167, 183, 255, 272, 328, 343, 360, 443, 474, 502, 548, 592, 636, 664, 671, 683, 732, 753, 818, 847, 933, 944, 965, 1021, 1046, 1052, 1060, 1094, 1114, 1145, 1163, 1189, 1203, 1267, 1295, 1321, 1388, 1404, 1455, 1468, 1482, 1496, 1515, 1550, 1619, 2172, 3029, 3119, 3159, 3172, 3200, 3263, 3277, 3460, 3664
Zero-point energy: 105.0 kcal/mol
Entropy at 298.15 K (vibrations below 60 cm^-1 counted as 60): 456.3 J/(mol K)
Rotational constants (GHz): 1.291, 0.626, 0.567

C#CC1(N(/C=N\O)C[N+](=O)[O-])CCCC1, C9H13N3O3:

Frequencies (harmonic, cm-1): 27, 41, 67, 71, 81, 108, 125, 156, 162, 196, 267, 294, 338, 354, 370, 407, 435, 490, 534, 571, 577, 620, 649, 654, 672, 693, 722, 802, 828, 845, 889, 903, 911, 921, 943, 989, 1004, 1018, 1046, 1064, 1092, 1150, 1195, 1234, 1237, 1267, 1278, 1310, 1316, 1342, 1347, 1355, 1362, 1368, 1385, 1405, 1411, 1483, 1488, 1499, 1504, 1525, 1633, 1718, 2160, 3059, 3068, 3070, 3079, 3106, 3108, 3121, 3127, 3136, 3197, 3211, 3458, 3853
Zero-point energy: 140.8 kcal/mol
Entropy at 298.15 K (vibrations below 60 cm^-1 counted as 60): 517.0 J/(mol K)
Rotational constants (GHz): 0.887, 0.462, 0.401